## Computed reaction enthalpies from bond strengths (gas phase, 298.15 K, bond dissociation enthalpies in kJ/mol, machine-learned potential, ±2 kJ/mol)

c1nc2cnnnc2o1 + ClCl -> Cl + Clc1nnnc2ocnc12; broken H-C in c1nc2cnnnc2o1 456, Cl-Cl in ClCl 242; formed H-Cl in Cl 431, C-Cl in Clc1nnnc2ocnc12 383; ΔH 698 - 814 = -116 kJ/mol

CCCOS(=O)(=O)OC + Cl -> COS(=O)(=O)OCCCl + C; broken C-C in CCCOS(=O)(=O)OC 384, Cl-H in Cl 431; formed C-Cl in COS(=O)(=O)OCCCl 356, C-H in C 438; ΔH 815 - 794 = 21 kJ/mol

[C-]#[N+]CC(F)F + C -> [C-]#[N+]CC + FCF; broken C-C in [C-]#[N+]CC(F)F 362, C-H in C 438; formed C-C in [C-]#[N+]CC 357, C-H in FCF 425; ΔH 800 - 782 = 18 kJ/mol